# Computed conformers (gas phase, atoms numbered as in the SMILES, hydrogens last, ±0.004 eV)

## C1CCC(O[C@@H]2CN[C@@H]3OCNC[C@]34CCO[C@H]24)C1

conformer: shape | ΔE (eV)
1: C3-C4-O5-C6 168°; C4-O5-C6-C7 -96°; O5 on C6 axial; O10 on C9 equatorial; C13 on C14 equatorial; C15 on C14 axial; O17 on C18 equatorial; N8 on C9 equatorial; C15 on C14 axial; C18 on C14 equatorial | 0.000
2: C3-C4-O5-C6 165°; C4-O5-C6-C7 -98°; O5 on C6 axial; O10 on C9 equatorial; C13 on C14 equatorial; C15 on C14 axial; O17 on C18 equatorial; N8 on C9 equatorial; C15 on C14 axial; C18 on C14 equatorial | 0.022
3: C3-C4-O5-C6 73°; C4-O5-C6-C7 -140°; O5 on C6 axial; O10 on C9 equatorial; C13 on C14 equatorial; C15 on C14 axial; O17 on C18 equatorial; N8 on C9 equatorial; C15 on C14 axial; C18 on C14 equatorial | 0.046
4: C3-C4-O5-C6 -174°; C4-O5-C6-C7 178° | 0.177
5: C3-C4-O5-C6 177°; C4-O5-C6-C7 -179° | 0.285

## C#C[C@@](CN(C)C)(Nc1nc(O)ns1)[C@@](N)(S)NC(C)=O

1: C2-C3-C4-N5 -48°; C3-C4-N5-C6 102°; C2-C3-N8-C9 -56°; C3-N8-C9-N10 -157°; N10-C11-O12-H32 -1°; hydrogen bond N18-H···N5 2.02 Å | 0.000
2: C2-C3-C4-N5 -176°; C3-C4-N5-C6 -90°; C2-C3-N8-C9 -56°; C3-N8-C9-N10 -159°; N10-C11-O12-H32 -1°; hydrogen bond N16-H···O21 2.24 Å; hydrogen bond N16-H···N5 2.07 Å | 0.047
3: C2-C3-C4-N5 -177°; C3-C4-N5-C6 137°; C2-C3-N8-C9 -58°; C3-N8-C9-N10 7°; N10-C11-O12-H32 -180°; hydrogen bond N8-H···N16 2.12 Å; hydrogen bond N16-H···O21 2.16 Å; hydrogen bond N16-H···N5 2.04 Å | 0.053
4: C2-C3-C4-N5 49°; C3-C4-N5-C6 63°; C2-C3-N8-C9 -169°; C3-N8-C9-N10 4°; N10-C11-O12-H32 -179°; hydrogen bond N16-H···O21 2.05 Å; hydrogen bond N18-H···N10 1.99 Å | 0.190
5: C2-C3-C4-N5 89°; C3-C4-N5-C6 158°; C2-C3-N8-C9 35°; C3-N8-C9-N10 27°; N10-C11-O12-H32 179°; hydrogen bond N8-H···N5 1.96 Å; hydrogen bond N18-H···N10 1.95 Å | 0.286

## C[C@@H](CC(C)(C)C)OC(=O)CF

1: C1-C2-C3-C4 -159°; C2-C3-C4-C5 69°; C1-C2-O8-C9 88°; C2-O8-C9-O10 -1°; O8-C9-C11-F12 0° | 0.000
2: C1-C2-C3-C4 -159°; C2-C3-C4-C5 -174°; C1-C2-O8-C9 87°; C2-O8-C9-O10 0°; O8-C9-C11-F12 179° | 0.001
3: C1-C2-C3-C4 -94°; C2-C3-C4-C5 55°; C1-C2-O8-C9 157°; C2-O8-C9-O10 -2°; O8-C9-C11-F12 178° | 0.051
4: C1-C2-C3-C4 -99°; C2-C3-C4-C5 -67°; C1-C2-O8-C9 83°; C2-O8-C9-O10 1°; O8-C9-C11-F12 -179° | 0.065
5: C1-C2-C3-C4 -68°; C2-C3-C4-C5 80°; C1-C2-O8-C9 152°; C2-O8-C9-O10 -1°; O8-C9-C11-F12 179° | 0.077

## COCN(C(=O)O)C1CC1

1: C1-O2-C3-N4 -72°; O2-C3-N4-C5 103°; C3-N4-C5-O6 -6°; N4-C5-O7-H16 180°; C3-N4-C8-C9 114° | 0.000
2: C1-O2-C3-N4 -69°; O2-C3-N4-C5 99°; C3-N4-C5-O6 13°; N4-C5-O7-H16 -178°; C3-N4-C8-C9 -63° | 0.005
3: C1-O2-C3-N4 -178°; O2-C3-N4-C5 87°; C3-N4-C5-O6 16°; N4-C5-O7-H16 -178°; C3-N4-C8-C9 -65° | 0.069
4: C1-O2-C3-N4 -175°; O2-C3-N4-C5 93°; C3-N4-C5-O6 -1°; N4-C5-O7-H16 -180°; C3-N4-C8-C9 109° | 0.080
5: C1-O2-C3-N4 71°; O2-C3-N4-C5 81°; C3-N4-C5-O6 11°; N4-C5-O7-H16 -179°; C3-N4-C8-C9 -123° | 0.117

## CC(=O)[C@@H]1CO[C@@H](O)C1

1: C1-C2-C4-C5 -78°; O6-C7-O8-H17 -60° | 0.000
2: C1-C2-C4-C5 -179°; O6-C7-O8-H17 -55° | 0.004
3: C1-C2-C4-C5 53°; O6-C7-O8-H17 -59° | 0.042

19
CC(=O)[C@@H]1CO[C@@H](O)C1 conformer 1, 0.000 eV
C 1.2237 -1.8647 1.6152
C 1.2738 -1.0182 0.3695
O 2.0689 -1.2305 -0.5179
C 0.2448 0.0939 0.2947
C -1.1443 -0.4829 -0.0955
O -1.5223 0.1670 -1.3051
C -0.8597 1.4050 -1.3453
O -1.4754 2.3499 -0.5005
C 0.5209 1.1260 -0.7965
H 1.5691 -1.2694 2.4613
H 1.8557 -2.7396 1.5039
H 0.1981 -2.1637 1.8333
H 0.1696 0.5625 1.2752
H -1.8792 -0.2852 0.6847
H -1.1207 -1.5525 -0.2999
H -0.8856 1.7347 -2.3829
H -2.3787 2.4648 -0.8046
H 0.9989 2.0262 -0.4216
H 1.1423 0.6768 -1.5681

19
CC(=O)[C@@H]1CO[C@@H](O)C1 conformer 2, 0.004 eV
C -0.8843 -1.5658 1.9503
C 0.2188 -0.5975 1.6046
O 0.9126 -0.0923 2.4587
C 0.3816 -0.2839 0.1322
C 1.5187 0.6875 -0.1919
O 0.9916 1.6426 -1.1279
C -0.2317 1.1702 -1.6135
O -0.0610 0.2520 -2.6703
C -0.8555 0.4139 -0.4611
H -1.8475 -1.0691 1.8236
H -0.8716 -2.4225 1.2776
H -0.7828 -1.8895 2.9812
H 0.5238 -1.2282 -0.3953
H 2.3706 0.1748 -0.6348
H 1.8433 1.2272 0.6936
H -0.7956 2.0412 -1.9468
H 0.4731 0.6854 -3.3403
H -1.6300 -0.2735 -0.7888
H -1.2742 1.1276 0.2490

19
CC(=O)[C@@H]1CO[C@@H](O)C1 conformer 3, 0.042 eV
C -0.9406 1.2820 1.5892
C -1.4813 -0.0239 1.0603
O -2.5531 -0.4572 1.4252
C -0.6409 -0.7936 0.0594
C 0.7863 -1.0407 0.5634
O 1.5497 0.0566 0.0702
C 1.1026 0.2912 -1.2416
O 1.6945 -0.5966 -2.1580
C -0.3992 0.0088 -1.2392
H -0.6990 1.9637 0.7750
H -0.0124 1.1094 2.1333
H -1.6776 1.7332 2.2457
H -1.1618 -1.7280 -0.1320
H 0.8825 -1.0498 1.6467
H 1.1698 -1.9802 0.1629
H 1.3696 1.3215 -1.4754
H 2.6454 -0.4698 -2.1107
H -0.9677 0.9366 -1.2519
H -0.6666 -0.5634 -2.1225

## CC(=O)[C@@H]1CO[C@H](O)C1

1: C1-C2-C4-C5 -88°; O6-C7-O8-H17 -71°; hydrogen bond O8-H···O3 1.95 Å | 0.000
2: C1-C2-C4-C5 158°; O6-C7-O8-H17 47° | 0.030
3: C1-C2-C4-C5 -59°; O6-C7-O8-H17 60° | 0.076
4: C1-C2-C4-C5 -10°; O6-C7-O8-H17 58° | 0.100

19
CC(=O)[C@@H]1CO[C@H](O)C1 conformer 1, 0.000 eV
C -0.5222 2.5295 -0.0643
C 0.0419 1.1929 -0.4600
O 1.0562 1.1038 -1.1233
C -0.7056 -0.0268 0.0333
C -0.1846 -0.4294 1.4213
O 0.9575 -1.2251 1.1846
C 0.9026 -1.8259 -0.1132
O 2.0500 -1.5378 -0.8290
C -0.3917 -1.2968 -0.7500
H -0.7135 2.5582 1.0085
H -1.4809 2.6733 -0.5643
H 0.1608 3.3241 -0.3457
H -1.7704 0.2025 0.0755
H -0.9562 -1.0002 1.9471
H 0.1105 0.4131 2.0467
H 0.8943 -2.9068 0.0113
H 2.0052 -0.5994 -1.0605
H -0.2566 -1.1338 -1.8156
H -1.1973 -2.0153 -0.6024

19
CC(=O)[C@@H]1CO[C@H](O)C1 conformer 2, 0.030 eV
C -2.2745 0.1666 -0.4290
C -0.9813 0.9302 -0.5382
O -0.7853 1.7116 -1.4410
C 0.0514 0.7380 0.5724
C 1.4657 1.0944 0.1177
O 2.1343 -0.1554 -0.1407
C 1.2384 -1.2127 0.0511
O 0.5286 -1.5127 -1.1338
C 0.2205 -0.7084 1.0498
H -3.0146 0.6217 -1.0794
H -2.6357 0.1433 0.5991
H -2.0988 -0.8613 -0.7458
H -0.2761 1.3851 1.3893
H 1.4471 1.6970 -0.7862
H 2.0262 1.6108 0.8954
H 1.8235 -2.0731 0.3749
H 1.1699 -1.5487 -1.8481
H -0.6912 -1.2974 1.0429
H 0.6516 -0.7288 2.0496

19
CC(=O)[C@@H]1CO[C@H](O)C1 conformer 3, 0.076 eV
C -0.8151 -2.5068 -0.5546
C -1.0052 -1.2576 0.2687
O -1.5030 -1.2906 1.3710
C -0.5246 0.0294 -0.3729
C 0.9772 -0.0071 -0.7057
O 1.3704 1.3570 -0.6919
C 0.7155 1.9454 0.4109
O 1.3994 1.6796 1.6107
C -0.6556 1.2812 0.5010
H 0.2498 -2.6859 -0.7116
H -1.2544 -3.3574 -0.0436
H -1.2696 -2.3835 -1.5377
H -1.0761 0.1509 -1.3077
H 1.5285 -0.5679 0.0549
H 1.2048 -0.4102 -1.6885
H 0.6901 3.0156 0.2107
H 2.2829 2.0464 1.5262
H -1.4322 1.9445 0.1298
H -0.8828 1.0171 1.5302

19
CC(=O)[C@@H]1CO[C@H](O)C1 conformer 4, 0.100 eV
C 0.3947 -0.9742 1.9868
C -0.7334 -0.2758 1.2779
O -1.5575 0.3701 1.8852
C -0.8859 -0.4188 -0.2379
C 0.2605 -1.0757 -1.0045
O 1.0696 -0.0127 -1.5308
C 0.5145 1.2269 -1.1635
O 1.0770 1.6985 0.0399
C -0.9519 0.9605 -0.9042
H 0.3310 -2.0522 1.8329
H 0.3355 -0.7522 3.0473
H 1.3503 -0.6374 1.5867
H -1.8166 -0.9680 -0.3840
H 0.8824 -1.7255 -0.3935
H -0.1193 -1.6535 -1.8474
H 0.7194 1.9199 -1.9789
H 2.0263 1.7585 -0.0917
H -1.4131 1.7089 -0.2676
H -1.4833 0.9028 -1.8527